Computed positions (Å), relaxed molecules. Atoms in no particular order

{"atoms": ["H", "H", "C", "C", "Cl", "C", "H", "H", "H", "O", "C"],
 "positions": [[-2.142, -1.027, 1.082], [-0.558, -0.78, 1.85], [0.826, 1.866, -1.081], [-1.16, -0.583, 0.959], [0.877, 3.45, -1.493], [0.789, 0.699, -0.785], [-1.262, 0.496, 0.831], [1.124, -1.326, -1.231], [1.356, -0.889, 0.467], [-0.58, -1.182, -0.183], [0.73, -0.723, -0.417]]}

Bonds of each atom but hydrogen, with their lengths:
C3: Cl5 1.637, C6 1.205
C4: H1 1.085, H2 1.093, H7 1.091, O10 1.414
Cl5: C3 1.637
C6: C3 1.205, C11 1.470
O10: C4 1.414, C11 1.408
C11: C6 1.470, H8 1.087, H9 1.096, O10 1.408

Triple bond: C3#C6

SMILES: COCC#CCl

Atoms in the order of the SMILES: C4, O10, C11, C6, C3, Cl5

---

{"atoms": ["C", "H", "H", "H", "C", "H", "H", "H", "H", "H", "C", "C", "C", "C", "H", "C", "C", "N", "H", "N", "C", "C"],
 "positions": [[-2.571, 0.186, 2.365], [1.819, -0.15, 1.156], [-0.178, 0.052, -3.053], [1.07, 0.251, 3.396], [1.857, -0.244, -1.451], [0.002, -0.128, -5.471], [-1.936, -0.092, 0.346], [-3.623, 0.169, 2.112], [1.834, -0.419, -5.311], [2.8, -0.351, -0.919], [0.686, -0.09, -0.598], [-0.99, 0.363, 3.987], [0.784, -0.141, -3.517], [0.821, -0.069, 0.74], [-0.293, 0.003, -1.046], [0.041, 0.227, 3.065], [-1.617, 0.044, 1.369], [-2.283, 0.346, 3.661], [-0.765, 0.491, 5.037], [1.931, -0.281, -2.734], [-0.263, 0.067, 1.712], [0.876, -0.233, -4.847]]}

Bonds of each atom but hydrogen, with their lengths:
C1: H8 1.082, C17 1.386, N18 1.337
C5: H10 1.088, C11 1.457, N20 1.286
C11: C5 1.457, C14 1.345, H15 1.081
C12: C16 1.390, N18 1.334, H19 1.081
C13: H3 1.085, N20 1.396, C22 1.336
C14: H2 1.084, C11 1.345, C21 1.462
C16: H4 1.081, C12 1.390, C21 1.396
C17: C1 1.386, H7 1.080, C21 1.397
N18: C1 1.337, C12 1.334
N20: C5 1.286, C13 1.396
C21: C14 1.462, C16 1.396, C17 1.397
C22: H6 1.079, H9 1.081, C13 1.336

Double bonds: C5=N20, C11=C14, C13=C22
Aromatic bonds: C1:C17, C1:N18, C12:C16, C12:N18, C16:C21, C17:C21

N20=C5 Z: C13 and C11 on the same side
C11=C14 E: C5 and C21 on opposite sides

SMILES: C=C/N=C\C=C\c1ccncc1

Atoms in the order of the SMILES: C22, C13, N20, C5, C11, C14, C21, C17, C1, N18, C12, C16

---

{"atoms": ["H", "H", "H", "C", "H", "H", "H", "Cl", "Cl", "C", "C", "H", "H", "O", "C"],
 "positions": [[-0.624, -0.788, -1.83], [1.249, -1.653, -0.39], [-0.252, -2.57, -0.286], [0.212, -1.607, -0.056], [-0.385, 1.575, -1.363], [-1.543, -0.418, -0.388], [0.846, 0.865, 1.332], [1.092, 3.051, 0.539], [-1.328, 1.69, 1.399], [0.154, 0.866, -0.733], [0.274, 1.477, 0.648], [-0.617, -1.362, 1.689], [1.168, 0.787, -1.13], [0.28, -1.414, 1.351], [-0.528, -0.498, -0.781]]}

Bonds of each atom but hydrogen, with their lengths:
C4: H2 1.090, H3 1.093, O14 1.422, C15 1.518
Cl8: C11 1.777
Cl9: C11 1.782
C10: H5 1.091, C11 1.515, H13 1.092, C15 1.526
C11: H7 1.081, Cl8 1.777, Cl9 1.782, C10 1.515
O14: C4 1.422, H12 0.960
C15: H1 1.093, C4 1.518, H6 1.091, C10 1.526

SMILES: OCCCC(Cl)Cl

Atoms in the order of the SMILES: O14, C4, C15, C10, C11, Cl9, Cl8

---

{"atoms": ["H", "O", "C", "H", "H", "O", "C", "H", "C", "C", "H", "N", "C", "C", "H", "C", "H", "H", "H", "C", "H", "H"],
 "positions": [[2.008, -2.561, -0.876], [1.493, 0.71, 2.939], [0.842, -0.553, 0.586], [-3.885, -1.232, -1.036], [-0.517, 2.531, 0.416], [2.561, 0.535, -0.665], [2.11, -0.509, -0.255], [0.42, 2.309, 2.288], [0.794, 1.287, 2.131], [-3.866, -0.169, -1.27], [0.327, 1.716, -0.892], [0.37, 0.751, 0.959], [2.749, -1.841, -0.531], [-2.612, 0.433, -0.828], [3.537, -1.728, -1.268], [-1.584, 0.945, -0.461], [0.065, -1.076, 0.023], [1.042, -1.12, 1.494], [-4.714, 0.302, -0.777], [-0.323, 1.556, -0.03], [3.171, -2.228, 0.398], [-3.989, -0.056, -2.345]]}

Bonds of each atom but hydrogen, with their lengths:
O2: C9 1.214
C3: C7 1.522, N12 1.436, H17 1.093, H18 1.089
O6: C7 1.209
C7: C3 1.522, O6 1.209, C13 1.503
C9: O2 1.214, H8 1.100, N12 1.357
C10: H4 1.089, C14 1.460, H19 1.088, H22 1.088
N12: C3 1.436, C9 1.357, C20 1.451
C13: H1 1.089, C7 1.503, H15 1.085, H21 1.091
C14: C10 1.460, C16 1.206
C16: C14 1.206, C20 1.466
C20: H5 1.090, H11 1.091, N12 1.451, C16 1.466

Double bonds: O2=C9, O6=C7
Triple bond: C14#C16

SMILES: CC#CCN(C=O)CC(C)=O

Atoms in the order of the SMILES: C10, C14, C16, C20, N12, C9, O2, C3, C7, C13, O6